Reaction thermochemistry (calculated, isolated molecules, 298.15 K, machine-learned potential, ±2 kJ/mol):

| reaction | heat of reaction (kJ/mol) |
| --- | --- |
| OCCc1ccon1 + chlorine, ClCl -> OCC(Cl)c1ccon1 + hydrogen chloride, Cl | -114.3 |
| OCCc1ccon1 + chlorine, ClCl -> OCCc1nocc1Cl + hydrogen chloride, Cl | -104.0 |
| OCCCCCCCO + chlorine, ClCl -> OCCCCCCC(O)Cl + hydrogen chloride, Cl | -142.3 |
| OCCCCCCCO -> C=CCCCCCO + water, O | 40.5 |
| CN(C)c1cncnc1 + chlorine, ClCl -> CN(C)c1cncnc1Cl + hydrogen chloride, Cl | -122.0 |
| CN(C)c1cncnc1 + chlorine, ClCl -> CN(C)c1cnc(Cl)nc1 + hydrogen chloride, Cl | -124.0 |
| CC(Br)CCC(N)=O + water, O -> CC(Br)CCC(=O)O + ammonia, N | 4.5 |
| CC(Br)CCC(N)=O + methane, C -> acetamide, CC(N)=O + CCC(C)Br | 17.6 |
| CN(C)CC(O)CCl -> CN(C)CC(=O)CCl + hydrogen, [H][H] | 83.2 |
| CN(C)CC(O)CCl -> CN(C)C=CCCl + water, O | 31.4 |
| CCC#CCC(=O)OC + water, O -> CCC#CCC(=O)O + methanol, CO | 20.5 |
| CCC#CCC(=O)OC + chlorine, ClCl -> COC(=O)CC#CCCCl + hydrogen chloride, Cl | -119.4 |
| CC(C)(O)CCO + chlorine, ClCl -> CC(C)(O)C(Cl)CO + hydrogen chloride, Cl | -127.6 |
| CC(C)(O)CCO -> CC(C)(O)CC=O + hydrogen, [H][H] | 68.8 |
| N#CNNC1CS1 + chlorine, ClCl -> N#CNNC1(Cl)CS1 + hydrogen chloride, Cl | -107.0 |
| N#CNNC1CS1 + hydrogen peroxide, OO -> N#CNNC1CS1=O + water, O | -202.8 |